# Computed vibrations (gas phase, harmonic)

## C=C[C@@H]1C[C@H](/C=N/O)NC[C@@H]1Cl, C8H13ClN2O

Harmonic vibrations (cm^-1): 49, 67, 97, 114, 153, 184, 205, 259, 280, 336, 365, 389, 410, 412, 433, 497, 581, 594, 681, 687, 775, 816, 847, 910, 937, 941, 954, 969, 986, 1005, 1023, 1033, 1103, 1106, 1154, 1175, 1179, 1222, 1248, 1265, 1279, 1287, 1316, 1318, 1344, 1356, 1368, 1389, 1402, 1443, 1466, 1480, 1484, 1505, 1691, 1704, 2987, 3000, 3027, 3057, 3098, 3107, 3110, 3130, 3140, 3163, 3235, 3495, 3843
Zero-point energy: 548 kJ/mol
Entropy at 298.15 K (vibrations below 60 cm^-1 counted as 60): 457.6 J/(mol K)
Rotational constants (GHz): 1.138, 0.484, 0.413

## C=C[C@@H]1C[C@@H](/C=N/OC(C)=O)CC[C@@H]1CO, C12H19NO3

Harmonic vibrations (cm^-1): 24, 41, 53, 65, 87, 102, 126, 150, 183, 188, 210, 221, 226, 252, 280, 312, 333, 352, 413, 416, 468, 470, 517, 544, 559, 572, 632, 691, 733, 783, 822, 865, 875, 905, 938, 944, 962, 980, 1002, 1014, 1023, 1032, 1034, 1051, 1067, 1068, 1095, 1108, 1122, 1140, 1165, 1206, 1237, 1257, 1260, 1271, 1276, 1295, 1318, 1332, 1334, 1338, 1351, 1364, 1375, 1392, 1400, 1407, 1419, 1460, 1470, 1471, 1483, 1485, 1497, 1504, 1522, 1688, 1690, 1833, 3003, 3008, 3009, 3024, 3024, 3039, 3046, 3068, 3071, 3074, 3074, 3093, 3117, 3138, 3147, 3150, 3184, 3234, 3861
Zero-point energy: 787 kJ/mol
Entropy at 298.15 K (vibrations below 60 cm^-1 counted as 60): 554.9 J/(mol K)
Rotational constants (GHz): 1.311, 0.195, 0.180

## C=C[C@@H]1C[C@@H](/C=N/OC(C)=O)CC[C@H]1CO, C12H19NO3

Harmonic vibrations (cm^-1): 24, 36, 52, 75, 101, 107, 131, 139, 184, 192, 208, 221, 246, 256, 277, 314, 365, 384, 434, 440, 450, 478, 499, 564, 572, 582, 604, 630, 737, 803, 819, 855, 884, 907, 935, 947, 968, 972, 986, 1001, 1020, 1030, 1033, 1051, 1067, 1082, 1094, 1108, 1132, 1156, 1166, 1184, 1219, 1243, 1257, 1263, 1281, 1297, 1317, 1331, 1334, 1353, 1362, 1382, 1384, 1391, 1404, 1408, 1414, 1457, 1458, 1472, 1483, 1492, 1497, 1508, 1531, 1690, 1691, 1833, 3005, 3022, 3026, 3028, 3035, 3040, 3052, 3069, 3074, 3075, 3079, 3087, 3108, 3131, 3151, 3151, 3183, 3236, 3857
Zero-point energy: 787 kJ/mol
Entropy at 298.15 K (vibrations below 60 cm^-1 counted as 60): 550.4 J/(mol K)
Rotational constants (GHz): 1.076, 0.210, 0.194

## C=C[C@@H]1C[C@@H](C=O)CO[C@@H]1C(C)(C)O, C11H18O3

Harmonic vibrations (cm^-1): 58, 73, 80, 90, 132, 167, 193, 228, 239, 248, 275, 291, 304, 324, 343, 378, 393, 412, 418, 452, 496, 501, 588, 689, 713, 742, 806, 845, 862, 891, 929, 932, 944, 948, 983, 998, 1010, 1020, 1034, 1050, 1072, 1116, 1137, 1145, 1164, 1177, 1218, 1241, 1258, 1272, 1296, 1311, 1322, 1337, 1344, 1363, 1369, 1388, 1398, 1409, 1416, 1428, 1432, 1467, 1485, 1490, 1498, 1507, 1508, 1522, 1688, 1772, 2915, 2963, 3013, 3016, 3030, 3038, 3045, 3056, 3082, 3117, 3123, 3126, 3134, 3137, 3141, 3177, 3234, 3799
Zero-point energy: 728 kJ/mol
Entropy at 298.15 K (vibrations below 60 cm^-1 counted as 60): 499.6 J/(mol K)
Rotational constants (GHz): 1.099, 0.476, 0.380